Bond dissociation enthalpies of CSCOC(=S)CC#N (calculated, gas phase, 298.15 K, ±0.5 kcal/mol)

bond: radicals formed | bond dissociation enthalpy (kcal/mol)
C-C: [CH2]C(=S)OCSC + [C]#N | 106.5
C-H: [CH2]SCOC(=S)CC#N + hydrogen atom ([H]) | 95.9
C-O: CSC[O] + N#CC[C]=S | 94.6
C-H: CS[CH]OC(=S)CC#N + hydrogen atom ([H]) | 94.3
C-H: CSCOC(=S)[CH]C#N + hydrogen atom ([H]) | 84.9
C-C: CSCO[C]=S + [CH2]C#N | 79.5
C-S: C[S] + [CH2]OC(=S)CC#N | 73.2
C-S: methyl radical ([CH3]) + N#CCC(=S)OC[S] | 72.3
C-O: [CH2]SC + N#CCC([O])=S | 57.3